Conformers of CC(=O)OCc1cccc(C(C)(C)C)c1, computed (gas phase, atoms numbered as in the SMILES, hydrogens last, machine-learned potential, ±0.4 kJ/mol)

conformer: shape, relative energy (kJ/mol)
1: C1-C2-O4-C5 -177°; C2-O4-C5-C6 86°; O4-C5-C6-C7 85°; C9-C10-C11-C12 0°, 0.0
2: C1-C2-O4-C5 -176°; C2-O4-C5-C6 85°; O4-C5-C6-C7 82°; C9-C10-C11-C12 180°, 0.7
3: C1-C2-O4-C5 -177°; C2-O4-C5-C6 86°; O4-C5-C6-C7 -96°; C9-C10-C11-C12 119°, 1.8
4: C1-C2-O4-C5 -180°; C2-O4-C5-C6 -180°; O4-C5-C6-C7 97°; C9-C10-C11-C12 1°, 4.3
5: C1-C2-O4-C5 179°; C2-O4-C5-C6 -179°; O4-C5-C6-C7 51°; C9-C10-C11-C12 1°, 4.8